**Computed deprotonation enthalpies (isolated molecules, 298.15 K, ±0.02 eV)**

**OCCc1cccc(COB(O)O)c1**

ion formed: atom, deprotonation enthalpy (eV)
[O-]B(O)OCc1cccc(CCO)c1: O, 15.545

**OCCc1cccnn1**

[O-]CCc1cccnn1: O, 15.872

**OCCc1ccnc(OC(F)(F)F)c1**

[O-]CCc1ccnc(OC(F)(F)F)c1: O, 15.667

**OCCc1ccnc2ccccc12**

[O-]CCc1ccnc2ccccc12: O, 15.811